**Conformers (computed, isolated molecules, atoms numbered as in the SMILES, hydrogens last, machine-learned potential, ±0.1 kcal/mol)**

CC(=O)OC=C=Cc1cccs1:

conformer: shape | relative energy (kcal/mol)
- 1: C1-C2-O4-C5 -180°; C2-O4-C5-C6 -179°; C6-C7-C8-C9 -178° | 0.00
- 2: C1-C2-O4-C5 179°; C2-O4-C5-C6 178°; C6-C7-C8-C9 -180° | 0.00
- 3: C1-C2-O4-C5 179°; C2-O4-C5-C6 176°; C6-C7-C8-C9 1° | 0.93
- 4: C1-C2-O4-C5 180°; C2-O4-C5-C6 179°; C6-C7-C8-C9 -3° | 0.93

CC(=O)OC=C=Cc1ccncc1:

- 1: C1-C2-O4-C5 179°; C2-O4-C5-C6 178°; C6-C7-C8-C9 179° | 0.00
- 2: C1-C2-O4-C5 178°; C2-O4-C5-C6 178°; C6-C7-C8-C9 179° | 0.01
- 3: C1-C2-O4-C5 179°; C2-O4-C5-C6 176°; C6-C7-C8-C9 -3° | 0.04

CC(C)(C)C=C=CC(F)F:

- 1: C1-C2-C5-C6 -122°; C6-C7-C8-F9 123° | 0.00
- 2: C1-C2-C5-C6 5°; C6-C7-C8-F9 -117° | 0.06

CC(C)(C)C=C=CC1CCC1:

- 1: C1-C2-C5-C6 -1°; C6-C7-C8-C9 -2° | 0.00
- 2: C1-C2-C5-C6 123°; C6-C7-C8-C9 -1° | 0.13
- 3: C1-C2-C5-C6 109°; C6-C7-C8-C9 107° | 0.74

CC(C)(C)C=C=C[C@@H]1CO1:

- 1: C1-C2-C5-C6 -2°; C6-C7-C8-C9 -155° | 0.00
- 2: C1-C2-C5-C6 121°; C6-C7-C8-C9 -152° | 0.06
- 3: C1-C2-C5-C6 -124°; C6-C7-C8-C9 -24° | 1.51

CC(C)(C)C=C=CCC#N:

- 1: C1-C2-C5-C6 121°; C6-C7-C8-C9 -120° | 0.00
- 2: C1-C2-C5-C6 -1°; C6-C7-C8-C9 -117° | 0.00
- 3: C1-C2-C5-C6 -1°; C6-C7-C8-C9 123° | 0.18